Calculated acidities (gas phase, 298.15 K, ±0.5 kcal/mol)

**COC(=O)C[Si](C)(C)c1cc(Br)c2scnc2c1**

ion formed: atom, deprotonation enthalpy (kcal/mol)
- COC(=O)[CH-][Si](C)(C)c1cc(Br)c2scnc2c1: C, 351.7

**CC(=O)CCCCCCN**

- [CH2-]C(=O)CCCCCCN: C, 361.3
- CC(=O)[CH-]CCCCCN: C, 362.7
- CC(=O)CCCCCC[NH-]: N, 385.0

**CN(C)CCc1cccc(O)c1**

- CN(C)CCc1cccc([O-])c1: O, 348.0